Tautomers (calculated, gas phase, 298.15 K, ±0.3 to 0.8 kcal/mol)

| tautomer A | tautomer B | ΔH (A to B) (kcal/mol) | ΔG (A to B) (kcal/mol) |
| --- | --- | --- | --- |
| C=C(O)Oc1ccc(-c2ccc(C)cc2)cc1 | CC(=O)Oc1ccc(-c2ccc(C)cc2)cc1 | -24.2 | -24.8 |
| O=C1CN=C(B(O)O)C=C1NS(=O)(=O)c1cnn[nH]1 | O=S(=O)(Nc1cc(B(O)O)ncc1O)c1cn[nH]n1 | -19.4 | -18.8 |
| O=S(=O)(N=c1cc(B(O)O)[nH]cc1O)c1c[nH]nn1 | O=S(=O)(Nc1cc(B(O)O)ncc1O)c1cn[nH]n1 | -6.6 | -6.8 |
| O=S(=O)(N=c1cc(B(O)O)[nH]cc1O)c1cn[nH]n1 | O=S(=O)(Nc1cc(B(O)O)ncc1O)c1cn[nH]n1 | -3.0 | -3.3 |
| O=C1CNC(B(O)O)=CC1=NS(=O)(=O)c1cn[nH]n1 | O=S(=O)(Nc1cc(B(O)O)ncc1O)c1cn[nH]n1 | -24.3 | -23.1 |
| OCCC1C=C1O | O=C1CC1CCO | -19.6 | -19.7 |
| OCCC1=C(O)C1 | O=C1CC1CCO | -20.6 | -20.0 |
| C#CC1=C(O)OC(C=C)C1 | C#CC1CC(C=C)OC1=O | -16.2 | -15.6 |